Computed tautomeric equilibria (isolated molecules, 298.15 K, ±1.7 kJ/mol)

tautomer A: tautomer B | ΔH (A to B) (kJ/mol) | ΔG (A to B) (kJ/mol) | B at equilibrium (%)
- OCc1ncc(O)cn1: O=C1C=NC(CO)=NC1 | 79.6 | 78.7 | <1
- OCc1ncc(S)cn1: OCC1=NCC(=S)C=N1 | 104.8 | 108.9 | <1
- Oc1cnc(-c2ccccc2)nc1: O=C1C=NC(c2ccccc2)=NC1 | 86.8 | 84.8 | <1